Acidities, computed (isolated molecules, 298.15 K, ±0.5 kcal/mol)

Nc1nc(O)cs1:

ion formed: atom; deprotonation enthalpy (kcal/mol)
Nc1nc([O-])cs1: O; 349.4
[NH-]c1nc(O)cs1: N; 350.2

Nc1nc(S)cs1:

Nc1nc([S-])cs1: S; 340.8

Nc1nccs1:

[NH-]c1nccs1: N; 354.4

O=C(O)c1csc(Cl)n1:

O=C([O-])c1csc(Cl)n1: O; 336.3

O=C(O)c1csc(O)n1:

O=C(O)c1csc([O-])n1: O; 315.8
O=C([O-])c1csc(O)n1: O; 339.4

O=C(O)c1csc(S)n1:

O=C(O)c1csc([S-])n1: S; 315.6
O=C([O-])c1csc(S)n1: O; 338.2